**Calculated conformers (gas phase, atoms numbered as in the SMILES, hydrogens last, machine-learned potential, ±0.1 kcal/mol)**

**CN[C@H]1C[C@@H]([N+](=O)[O-])C[C@@H](OC(F)(F)F)NO1**

conformer: shape | energy above the lowest (kcal/mol)
1: C1-N2-C3-C4 176°; C4-C5-N6-O7 -97°; C9-C10-O11-C12 -146°; C10-O11-C12-F13 -55° | 0.00
2: C1-N2-C3-C4 177°; C4-C5-N6-O7 -119°; C9-C10-O11-C12 -140°; C10-O11-C12-F13 64° | 1.28
3: C1-N2-C3-C4 -64°; C4-C5-N6-O7 -97°; C9-C10-O11-C12 -146°; C10-O11-C12-F13 -175° | 1.91

**O=[N+]([O-])c1ccc(C[C@H](Cl)CO)cc1**

1: O1-N2-C4-C5 -1°; C6-C7-C8-C9 -94°; C7-C8-C9-Cl10 -176°; C8-C9-C11-O12 54°; C9-C11-O12-H22 64° | 0.00
2: O1-N2-C4-C5 0°; C6-C7-C8-C9 97°; C7-C8-C9-Cl10 -64°; C8-C9-C11-O12 58°; C9-C11-O12-H22 63° | 0.92
3: O1-N2-C4-C5 180°; C6-C7-C8-C9 -107°; C7-C8-C9-Cl10 -173°; C8-C9-C11-O12 -177°; C9-C11-O12-H22 -60° | 1.12
4: O1-N2-C4-C5 0°; C6-C7-C8-C9 91°; C7-C8-C9-Cl10 66°; C8-C9-C11-O12 -58°; C9-C11-O12-H22 -170° | 1.39
5: O1-N2-C4-C5 0°; C6-C7-C8-C9 -87°; C7-C8-C9-Cl10 68°; C8-C9-C11-O12 -173°; C9-C11-O12-H22 -61° | 1.53

**C/N=C(/CS(C)(=O)=O)[Si](C)(C)C**

1: N2-C3-C4-S5 -93°; C3-C4-S5-C6 73°; N2-C3-Si9-C10 -58° | 0.00
2: N2-C3-C4-S5 99°; C3-C4-S5-C6 177°; N2-C3-Si9-C10 -75° | 3.21

**C/N=C(\CS(C)(=O)=O)[Si](C)(C)C**

1: N2-C3-C4-S5 -100°; C3-C4-S5-C6 62°; N2-C3-Si9-C10 72° | 0.00
2: N2-C3-C4-S5 97°; C3-C4-S5-C6 177°; N2-C3-Si9-C10 164° | 0.67